Calculated conformers (gas phase, atoms numbered as in the SMILES, hydrogens last, from a machine-learned potential, ±0.1 kcal/mol):

**CC(=O)N[C@@H](C)Oc1nc(C(=O)CO)c2conc2n1**

conformer: shape | relative energy (kcal/mol)
1: C1-C2-N4-C5 176°; C2-N4-C5-C6 140°; N4-C5-O7-C8 -58°; C5-O7-C8-N9 -178°; N9-C10-C11-O12 180°; hydrogen bond O14-H···O12 2.07 Å | 0.00
2: C1-C2-N4-C5 -13°; C2-N4-C5-C6 166°; N4-C5-O7-C8 157°; C5-O7-C8-N9 -179°; N9-C10-C11-O12 -180°; hydrogen bond O14-H···O12 2.07 Å | 1.18
3: C1-C2-N4-C5 176°; C2-N4-C5-C6 123°; N4-C5-O7-C8 71°; C5-O7-C8-N9 22°; N9-C10-C11-O12 -178°; hydrogen bond O14-H···O12 2.07 Å | 1.74
4: C1-C2-N4-C5 173°; C2-N4-C5-C6 159°; N4-C5-O7-C8 89°; C5-O7-C8-N9 36°; N9-C10-C11-O12 176°; hydrogen bond O14-H···O12 2.07 Å | 2.25
5: C1-C2-N4-C5 -12°; C2-N4-C5-C6 165°; N4-C5-O7-C8 155°; C5-O7-C8-N9 -179°; N9-C10-C11-O12 -174°; hydrogen bond O14-H···N9 2.13 Å | 2.60

**CC(=O)N[C@@H](C)c1c(N)cccc1Cl**

1: C1-C2-N4-C5 174°; C2-N4-C5-C6 151°; N4-C5-C7-C8 112°; C7-C8-N9-H23 -171°; hydrogen bond N9-H···O3 2.07 Å | 0.00
2: C1-C2-N4-C5 174°; C2-N4-C5-C6 151°; N4-C5-C7-C8 112°; C7-C8-N9-H23 -171°; hydrogen bond N9-H···O3 2.07 Å | 0.34
3: C1-C2-N4-C5 177°; C2-N4-C5-C6 80°; N4-C5-C7-C8 -50°; C7-C8-N9-H23 -41° | 3.50
4: C1-C2-N4-C5 176°; C2-N4-C5-C6 -26°; N4-C5-C7-C8 -58°; C7-C8-N9-H23 -163°; hydrogen bond N9-H···O3 1.91 Å | 3.83
5: C1-C2-N4-C5 15°; C2-N4-C5-C6 165°; N4-C5-C7-C8 -48°; C7-C8-N9-H23 36° | 4.10

**CC(=O)N[C@@H](C)c1cc(C(F)F)cnc1C**

1: C1-C2-N4-C5 -176°; C2-N4-C5-C6 86°; N4-C5-C7-C8 -103°; C8-C9-C10-F11 154° | 0.00
2: C1-C2-N4-C5 -178°; C2-N4-C5-C6 161°; N4-C5-C7-C8 -46°; C8-C9-C10-F11 -27° | 0.01
3: C1-C2-N4-C5 -177°; C2-N4-C5-C6 89°; N4-C5-C7-C8 -107°; C8-C9-C10-F11 32° | 0.03
4: C1-C2-N4-C5 -176°; C2-N4-C5-C6 85°; N4-C5-C7-C8 -103°; C8-C9-C10-F11 23° | 0.04
5: C1-C2-N4-C5 180°; C2-N4-C5-C6 90°; N4-C5-C7-C8 -103°; C8-C9-C10-F11 -151° | 0.28